## Reaction thermochemistry (computed, gas phase, 298.15 K, machine-learned potential, ±0.03 eV)

reaction                                                                        reaction enthalpy (eV)
COCC(F)CCC(=O)O + CN -> CNC(=O)CCC(F)COC + O                                    -0.240
COCC(F)CCC(=O)O + C -> CCCC(=O)O + COCCF                                        0.342
COCC(F)CCC(=O)O + CO -> COCC(F)CCC(=O)OC + O                                    -0.219
COCC(F)CCC(=O)O + ClCl -> COCC(F)CC(Cl)C(=O)O + Cl                              -1.067
COCC(F)CCC(=O)O + C -> CC(F)CCC(=O)O + COC                                      0.159
COCC(F)CCC(=O)O -> CCC(F)COC + O=C=O                                            -0.265
COCC(F)CCC(=O)O + ClCl -> COCC(F)(Cl)CCC(=O)O + Cl                              -1.355
COCC(F)Cc1ccco1 + ClCl -> COCC(F)C(Cl)c1ccco1 + Cl                              -1.178
COCC(F)Cc1ccco1 + C -> COCC(C)F + Cc1ccco1                                      0.068
COCC(F)Cc1ccco1 + C -> CCc1ccco1 + COCCF                                        0.303
COCC(F)Cc1ccco1 + O[N+](=O)[O-] -> COCC(F)Cc1occc1[N+](=O)[O-] + O              -1.256
COCC(F)Cc1ccco1 + ClCl -> COCC(F)Cc1ccc(Cl)o1 + Cl                              -1.178
COCC(F)Cc1ccco1 + ClCl -> FC(COCCl)Cc1ccco1 + Cl                                -1.403
COCC(F)Cc1ccco1 + ClCl -> COCC(F)Cc1cc(Cl)co1 + Cl                              -1.132
COCC(F)Cc1ccco1 + O[N+](=O)[O-] -> COCC(F)Cc1cc([N+](=O)[O-])co1 + O            -1.216
COCCC(F)c1ccc(OC)cc1 + ClCl -> COCCC(F)(Cl)c1ccc(OC)cc1 + Cl                    -1.291
COCCC(F)c1ccc(OC)cc1 + C -> CCOC + COc1ccc(C(C)F)cc1                            0.146
COCCC(F)c1ccc(OC)cc1 + C -> COCCCF + COc1ccc(C)cc1                              0.277
COCCC(F)c1ccc(OC)cc1 + O[N+](=O)[O-] -> COCCC(F)c1ccc(OC)cc1[N+](=O)[O-] + O    -1.185
COCCC(F)c1ccc(OC)cc1 + O[N+](=O)[O-] -> COCCC(F)c1ccc(OC)c([N+](=O)[O-])c1 + O  -1.060
COCCC(F)c1ccc(OC)cc1 + ClCl -> COCCC(F)c1ccc(OC)c(Cl)c1 + Cl                    -1.184
COCCC(F)c1ccc(OC)cc1 + ClCl -> COc1ccc(C(F)CCOCCl)cc1 + Cl                      -1.396
COCCC(F)c1ccc(OC)cc1 + ClCl -> COCCC(F)c1ccc(OC)cc1Cl + Cl                      -1.255
COc1ccc(C(C)F)cc1 + ClCl -> CC(F)c1ccc(OCCl)cc1 + Cl                            -1.302
COc1ccc(C(C)F)cc1 + ClCl -> COc1ccc(C(C)F)cc1Cl + Cl                            -1.193
COc1ccc(C(C)F)cc1 + O[N+](=O)[O-] -> COc1ccc(C(C)F)c([N+](=O)[O-])c1 + O        -1.243
COc1ccc(C(C)F)cc1 + C -> CC + COc1ccc(CF)cc1                                    0.347
COc1ccc(C(C)F)cc1 + C -> CCF + COc1ccc(C)cc1                                    0.246
COc1ccc(C(C)F)cc1 + ClCl -> COc1ccc(C(C)(F)Cl)cc1 + Cl                          -1.371
COc1ccc(C(C)F)cc1 + ClCl -> COc1ccc(C(C)F)c(Cl)c1 + Cl                          -1.286
COc1ccc(C(C)F)cc1 + O[N+](=O)[O-] -> COc1ccc(C(C)F)cc1[N+](=O)[O-] + O          -1.071